Computed positions (Å), relaxed molecules. Atoms in no particular order

22
C8H10ClNO2
H -0.45 -1.83 1.31
C -0.30 1.60 -0.44
C 1.50 2.71 0.69
H 3.05 1.46 1.48
O -1.23 -0.65 -1.69
C 1.50 0.32 0.49
H -2.66 -2.94 0.62
H -0.16 3.74 -0.20
C 0.30 2.78 -0.01
H 1.98 -0.63 0.67
H -1.86 -1.39 -1.68
H -1.84 -0.79 0.92
C -1.16 -1.54 0.52
C 0.30 0.37 -0.20
O 0.58 -1.90 -0.99
C 2.11 1.49 0.94
H 0.96 -1.62 -1.82
C -0.37 -0.92 -0.63
N -1.94 -2.65 -0.02
H -1.23 1.64 -0.99
Cl 2.25 4.17 1.23
H -1.34 -3.44 -0.20

Bonds of each atom but hydrogen, with their lengths:
C2: C9 1.39, C14 1.39, H20 1.08
C3: C9 1.39, C16 1.39, Cl21 1.73
O5: H11 0.97, C18 1.39
C6: H10 1.08, C14 1.39, C16 1.39
C9: C2 1.39, C3 1.39, H8 1.08
C13: H1 1.10, H12 1.09, C18 1.53, N19 1.46
C14: C2 1.39, C6 1.39, C18 1.52
O15: H17 0.95, C18 1.41
C16: C3 1.39, H4 1.08, C6 1.39
C18: O5 1.39, C13 1.53, C14 1.52, O15 1.41
N19: H7 1.01, C13 1.46, H22 1.01
Cl21: C3 1.73

Aromatic bonds: C2:C9, C2:C14, C3:C9, C3:C16, C6:C14, C6:C16

SMILES: NCC(O)(O)c1ccc(Cl)cc1

Atoms in the order of the SMILES: N19, C13, C18, O5, O15, C14, C2, C9, C3, Cl21, C16, C6

---

21
C8H10O3
C -0.94 1.73 1.87
H 0.81 -0.34 2.64
C -0.18 0.76 0.99
H -0.34 2.58 2.23
C -0.72 -1.12 -3.14
H -1.73 -0.75 1.32
H 3.06 -0.53 1.55
O 0.74 0.13 -1.73
C -1.04 -0.38 0.57
C -1.06 -0.97 -0.64
O -2.10 1.61 2.17
O 2.03 1.27 2.00
C -0.25 -0.58 -1.81
H -0.09 -0.74 -3.94
H -0.69 -2.21 -3.12
H 2.43 0.41 0.09
H -1.77 -1.78 -0.80
H 0.21 1.31 0.13
C 2.34 0.16 1.14
C 1.03 0.28 1.77
H -1.76 -0.83 -3.31

Bonds of each atom but hydrogen, with their lengths:
C1: C3 1.51, H4 1.10, O11 1.20
C3: C1 1.51, C9 1.49, H18 1.09, C20 1.52
C5: C13 1.51, H14 1.09, H15 1.09, H21 1.09
O8: C13 1.22
C9: C3 1.49, H6 1.08, C10 1.35
C10: C9 1.35, C13 1.48, H17 1.09
O11: C1 1.20
O12: C19 1.44, C20 1.43
C13: C5 1.51, O8 1.22, C10 1.48
C19: H7 1.08, O12 1.44, H16 1.08, C20 1.46
C20: H2 1.09, C3 1.52, O12 1.43, C19 1.46

Double bonds: C1=O11, O8=C13, C9=C10

C3 [C@@H]: H18, C1, C20 clockwise seen from C9
C10=C9 Z: C13 and C3 on the same side

SMILES: CC(=O)/C=C\[C@@H](C=O)[C@H]1CO1

Atoms in the order of the SMILES: C5, C13, O8, C10, C9, C3, C1, O11, C20, C19, O12